Calculated conformers of CS[C@@H]1CC[C@@]2(NCc3cnccn3)c3cccnc3S[C@@H]2C1 (gas phase, atoms numbered as in the SMILES, hydrogens last, machine-learned potential, ±0.004 eV):

conformer: shape, ΔE (eV)
- 1: C1-S2-C3-C4 -170°; C5-C6-N7-C8 76°; C6-N7-C8-C9 88°; N7-C8-C9-C10 -152°; S2 on C3 equatorial; N7 on C6 axial; C15 on C6 equatorial; S21 on C22 equatorial, 0.000
- 2: C1-S2-C3-C4 67°; C5-C6-N7-C8 65°; C6-N7-C8-C9 163°; N7-C8-C9-C10 140°; S2 on C3 equatorial; N7 on C6 axial; C15 on C6 equatorial; S21 on C22 equatorial, 0.011
- 3: C1-S2-C3-C4 63°; C5-C6-N7-C8 65°; C6-N7-C8-C9 163°; N7-C8-C9-C10 137°; S2 on C3 equatorial; N7 on C6 axial; C15 on C6 equatorial; S21 on C22 equatorial, 0.012
- 4: C1-S2-C3-C4 -170°; C5-C6-N7-C8 59°; C6-N7-C8-C9 62°; N7-C8-C9-C10 57°; S2 on C3 equatorial; N7 on C6 axial; C15 on C6 equatorial; S21 on C22 equatorial, 0.037
- 5: C1-S2-C3-C4 -66°; C5-C6-N7-C8 70°; C6-N7-C8-C9 -179°; N7-C8-C9-C10 36°; S2 on C3 equatorial; N7 on C6 axial; C15 on C6 equatorial; S21 on C22 equatorial, 0.043